Vibrations of N[C@H]1C[C@@H](F)NC[C@@H]1NO, C5H12FN3O, computed (gas phase, harmonic):

Frequencies (harmonic, cm-1): 82, 118, 126, 168, 235, 266, 297, 334, 356, 373, 429, 438, 524, 544, 642, 694, 775, 831, 849, 884, 912, 926, 977, 982, 1028, 1080, 1104, 1131, 1160, 1173, 1210, 1241, 1259, 1276, 1321, 1324, 1352, 1357, 1364, 1380, 1420, 1435, 1449, 1488, 1503, 1522, 1526, 1659, 3030, 3040, 3052, 3054, 3089, 3104, 3112, 3484, 3496, 3579, 3580, 3845
Zero-point energy: 5.207 eV
Entropy at 298.15 K (vibrations below 60 cm^-1 counted as 60): 404.8 J/(mol K)
Rotational constants (GHz): 2.128, 1.024, 0.828